## Computed electron affinities of radicals (isolated molecules, 298.15 K, machine-learned potential, ±0.5 kcal/mol)

radical: anion | electron affinity (kcal/mol)
CC[C]1C(=O)OCC1C(=O)OC: CC[C-]1C(=O)OCC1C(=O)OC | 44.1
CCC1[C](C(=O)OC)COC1=O: CCC1C(=O)OC[C-]1C(=O)OC | 48.6